Heart of single atoms of C and F, C13F6, computed

Start (Å):
C (0.05, 1.53, -0.00); F (1.78, 3.37, 0.01); C (3.28, 3.39, 0.11); C (4.36, 2.49, 0.03); C (4.68, 1.02, -0.02); C (4.27, -0.19, -0.02); C (3.28, -1.33, 0.04); C (2.37, -2.28, 0.09); F (1.33, -3.28, 0.04); F (0.18, -4.28, 0.00); C (-1.14, -3.27, -0.01); C (-2.28, -2.27, -0.05); C (-3.42, -1.31, -0.03); F (-4.21, -0.25, -0.04); C (-4.55, 1.11, 0.06); F (-4.33, 2.31, -0.03); F (-3.22, 3.27, 0.04); C (-1.80, 3.42, -0.09); C (-0.63, 2.69, 0.16)

Relaxed: C6F3, C6F2 and CF
Energy released: 31.3 eV, ±2%

Relaxed positions (Å):
C -1.07 0.85 -0.81
F 1.00 4.28 0.83
C 1.42 3.08 0.79
C 1.79 1.94 0.74
C 2.20 0.63 0.67
C 2.54 -0.53 0.59
C 2.91 -1.84 0.49
C 3.20 -3.00 0.40
F 3.50 -4.24 0.29
F 0.51 -3.70 -1.13
C -0.04 -2.58 -0.88
C -0.56 -1.53 -0.63
C -1.24 -0.34 -0.27
F -2.13 -0.49 0.74
C -4.20 2.22 0.84
F -4.60 1.35 0.01
F -2.03 4.56 -0.82
C -1.77 3.32 -0.77
C -1.44 2.15 -0.78

Heated to 2200 K, 1.5 ps at each temperature: C7F4 and C6F2